Conformers of C=CC[C@H]1O[C@@H]1[S@@](C)=O, calculated (isolated molecules, atoms numbered as in the SMILES, hydrogens last, ±0.1 kcal/mol):

| conformer | shape | relative energy (kcal/mol) |
| --- | --- | --- |
| 1 | C1-C2-C3-C4 13°; C2-C3-C4-O5 -156°; O5-C6-S7-C8 79° | 0.00 |
| 2 | C1-C2-C3-C4 119°; C2-C3-C4-O5 77°; O5-C6-S7-C8 71° | 0.06 |
| 3 | C1-C2-C3-C4 -117°; C2-C3-C4-O5 -158°; O5-C6-S7-C8 72° | 0.06 |
| 4 | C1-C2-C3-C4 -116°; C2-C3-C4-O5 -39°; O5-C6-S7-C8 72° | 0.11 |
| 5 | C1-C2-C3-C4 -11°; C2-C3-C4-O5 79°; O5-C6-S7-C8 72° | 0.42 |